# Calculated geometry of CS[C@@H]1CCN(C=O)C1, C6H11NOS (gas phase, Å, at the energy minimum)

20
C6H11NOS
H 0.4236 -1.1970 3.1661
C -1.8383 1.7568 -1.5555
H -1.6792 2.3117 -0.6339
H -0.6223 -2.0803 0.6435
C 0.6073 0.7002 0.3580
H -2.8852 1.8391 -1.8369
C 0.4045 -1.7129 0.5980
N 0.5298 -0.4272 1.2762
S -1.4958 0.0037 -1.3423
C 0.7922 -1.3617 -0.8359
H -0.0838 1.4834 0.6621
H 1.8778 -1.3646 -0.9375
H 0.3719 -2.0473 -1.5683
H 1.0655 -2.4559 1.0407
H 0.7707 0.5992 -1.8170
O 0.5803 0.8327 3.1617
H -1.2241 2.1721 -2.3521
H 1.6146 1.1249 0.3604
C 0.2823 0.0739 -0.9977
C 0.5079 -0.2506 2.6103

Rotational constants (GHz): 2.265, 0.944, 0.766